Computed conformers (isolated molecules, atoms numbered as in the SMILES, hydrogens last, machine-learned potential, ±0.004 eV)

O=C(O)NNc1nc2c(nc1NO)CC2

| conformer | shape | ΔE (eV) |
| --- | --- | --- |
| 1 | O1-C2-O3-H16 0°; O1-C2-N4-N5 -20°; C2-N4-N5-C6 -59°; N4-N5-C6-N7 -16°; N10-C11-N12-O13 -5°; hydrogen bond O13-H···N10 1.93 Å | 0.000 |
| 2 | O1-C2-O3-H16 0°; O1-C2-N4-N5 18°; C2-N4-N5-C6 95°; N4-N5-C6-N7 -6°; N10-C11-N12-O13 -6°; hydrogen bond O13-H···N10 1.94 Å | 0.045 |
| 3 | O1-C2-O3-H16 -2°; O1-C2-N4-N5 3°; C2-N4-N5-C6 113°; N4-N5-C6-N7 119°; N10-C11-N12-O13 15°; hydrogen bond N12-H···O1 2.11 Å; hydrogen bond O13-H···N10 1.93 Å | 0.075 |
| 4 | O1-C2-O3-H16 0°; O1-C2-N4-N5 -162°; C2-N4-N5-C6 96°; N4-N5-C6-N7 -8°; N10-C11-N12-O13 -6°; hydrogen bond O13-H···N10 1.94 Å | 0.080 |

O=C(O)NS(=O)(=O)C1(OC2CC2)CCOCC1

| conformer | shape | ΔE (eV) |
| --- | --- | --- |
| 1 | O1-C2-O3-H18 177°; O1-C2-N4-S5 155°; C2-N4-S5-O6 39°; N4-S5-C8-O9 53°; S5-C8-O9-C10 86°; S5 on C8 equatorial; O9 on C8 axial; hydrogen bond O3-H···O6 1.81 Å | 0.000 |
| 2 | O1-C2-O3-H18 177°; O1-C2-N4-S5 165°; C2-N4-S5-O6 30°; N4-S5-C8-O9 57°; S5-C8-O9-C10 -95°; S5 on C8 equatorial; O9 on C8 axial; hydrogen bond O3-H···O6 1.78 Å | 0.068 |
| 3 | O1-C2-O3-H18 0°; O1-C2-N4-S5 10°; C2-N4-S5-O6 161°; N4-S5-C8-O9 -50°; S5-C8-O9-C10 -81°; S5 on C8 equatorial; O9 on C8 axial | 0.092 |
| 4 | O1-C2-O3-H18 2°; O1-C2-N4-S5 13°; C2-N4-S5-O6 -59°; N4-S5-C8-O9 22°; S5-C8-O9-C10 -165°; S5 on C8 axial; O9 on C8 equatorial | 0.234 |
| 5 | O1-C2-O3-H18 176°; O1-C2-N4-S5 156°; C2-N4-S5-O6 37°; N4-S5-C8-O9 50°; S5-C8-O9-C10 86°; hydrogen bond O3-H···O6 1.81 Å | 0.275 |

O=C(O)NS(=O)(=O)c1ccc2cc(F)ccc2c1

| conformer | shape | ΔE (eV) |
| --- | --- | --- |
| 1 | O1-C2-O3-H19 0°; O1-C2-N4-S5 -3°; C2-N4-S5-O6 180°; N4-S5-C8-C9 86° | 0.000 |
| 2 | O1-C2-O3-H19 174°; O1-C2-N4-S5 159°; C2-N4-S5-O6 35°; N4-S5-C8-C9 73°; hydrogen bond O3-H···O6 1.78 Å | 0.018 |
| 3 | O1-C2-O3-H19 -174°; O1-C2-N4-S5 -156°; C2-N4-S5-O6 -40°; N4-S5-C8-C9 89°; hydrogen bond O3-H···O6 1.80 Å | 0.028 |
| 4 | O1-C2-O3-H19 -1°; O1-C2-N4-S5 175°; C2-N4-S5-O6 -176°; N4-S5-C8-C9 76° | 0.044 |

O=C(O)NS(=O)(=O)c1nnnn1/C=N/O

| conformer | shape | ΔE (eV) |
| --- | --- | --- |
| 1 | O1-C2-O3-H16 1°; O1-C2-N4-S5 -3°; C2-N4-S5-O6 -170°; N4-S5-C8-N9 -73°; N11-N12-C13-N14 -40° | 0.000 |
| 2 | O1-C2-O3-H16 -178°; O1-C2-N4-S5 -161°; C2-N4-S5-O6 -32°; N4-S5-C8-N9 -115°; N11-N12-C13-N14 156°; hydrogen bond O3-H···O6 1.82 Å; hydrogen bond N4-H···N14 2.23 Å | 0.028 |
| 3 | O1-C2-O3-H16 177°; O1-C2-N4-S5 -165°; C2-N4-S5-O6 -13°; N4-S5-C8-N9 113°; N11-N12-C13-N14 -154°; hydrogen bond O3-H···O6 1.78 Å | 0.045 |
| 4 | O1-C2-O3-H16 174°; O1-C2-N4-S5 161°; C2-N4-S5-O6 170°; N4-S5-C8-N9 -1°; N11-N12-C13-N14 180°; hydrogen bond O3-H···O7 1.83 Å | 0.059 |

O=C(O)NS(=O)(=O)c1nnns1

| conformer | shape | ΔE (eV) |
| --- | --- | --- |
| 1 | O1-C2-O3-H13 1°; O1-C2-N4-S5 -5°; C2-N4-S5-O6 57°; N4-S5-C8-N9 -50° | 0.000 |
| 2 | O1-C2-O3-H13 1°; O1-C2-N4-S5 178°; C2-N4-S5-O6 51°; N4-S5-C8-N9 -40° | 0.048 |
| 3 | O1-C2-O3-H13 1°; O1-C2-N4-S5 174°; C2-N4-S5-O6 -173°; N4-S5-C8-N9 -32° | 0.050 |
| 4 | O1-C2-O3-H13 0°; O1-C2-N4-S5 13°; C2-N4-S5-O6 -177°; N4-S5-C8-N9 129° | 0.174 |
| 5 | O1-C2-O3-H13 -1°; O1-C2-N4-S5 164°; C2-N4-S5-O6 67°; N4-S5-C8-N9 30°; hydrogen bond N4-H···N9 2.27 Å | 0.257 |

O=C(O)Nc1[nH]nnc1C(F)(F)F

| conformer | shape | ΔE (eV) |
| --- | --- | --- |
| 1 | O1-C2-O3-H14 0°; O1-C2-N4-C5 0°; C2-N4-C5-N6 -1°; N8-C9-C10-F11 -61°; hydrogen bond N6-H···O1 2.10 Å | 0.000 |
| 2 | O1-C2-O3-H14 0°; O1-C2-N4-C5 180°; C2-N4-C5-N6 0°; N8-C9-C10-F11 179° | 0.175 |
| 3 | O1-C2-O3-H14 -179°; O1-C2-N4-C5 0°; C2-N4-C5-N6 0°; N8-C9-C10-F11 179°; hydrogen bond N6-H···O1 2.08 Å | 0.311 |